Calculated electron affinities of radicals (isolated molecules, 298.15 K, ±3 kJ/mol):

radical: anion | electron affinity (kJ/mol)
C=CC(OC(=O)[CH]c1ccco1)C(=C)C: C=CC(OC(=O)[CH-]c1ccco1)C(=C)C | 184
C=CC(OC(=O)[CH]c1ccc(C)cc1)C1CCC1: C=CC(OC(=O)[CH-]c1ccc(C)cc1)C1CCC1 | 194
C=CC(OC(=O)[CH]c1ccc(C)cc1)C(=C)C: C=CC(OC(=O)[CH-]c1ccc(C)cc1)C(=C)C | 199
C=CC(OC(=O)[CH]c1ccc(F)cc1)C(F)(F)F: C=CC(OC(=O)[CH-]c1ccc(F)cc1)C(F)(F)F | 240